## Conformers, computed (isolated molecules, atoms numbered as in the SMILES, hydrogens last, from a machine-learned potential, ±0.004 eV)

### CC[C@@H]1C[C@H](c2ccccc2)CO1

conformer: shape | ΔE (eV)
1: C1-C2-C3-C4 -64°; C4-C5-C6-C7 122° | 0.000
2: C1-C2-C3-C4 58°; C4-C5-C6-C7 122° | 0.017
3: C1-C2-C3-C4 179°; C4-C5-C6-C7 14° | 0.029
4: C1-C2-C3-C4 -66°; C4-C5-C6-C7 -167° | 0.035

### CC[C@@H]1CO[C@H](Br)C1

conformer: shape; ΔE (eV)
1: C1-C2-C3-C4 -64°; 0.000
2: C1-C2-C3-C4 -173°; 0.003
3: C1-C2-C3-C4 55°; 0.224

19
CC[C@@H]1CO[C@H](Br)C1 conformer 1, 0.000 eV
C 2.30 0.33 0.75
C 0.84 0.76 0.75
C -0.11 -0.39 0.43
C 0.09 -0.94 -1.00
O -1.22 -1.13 -1.54
C -2.03 -0.17 -1.00
Br -1.79 1.57 -1.98
C -1.60 0.00 0.44
H 2.95 1.16 1.00
H 2.60 -0.04 -0.23
H 2.47 -0.47 1.47
H 0.57 1.16 1.73
H 0.67 1.56 0.03
H 0.06 -1.20 1.15
H 0.60 -1.90 -1.05
H 0.62 -0.21 -1.62
H -3.07 -0.41 -1.19
H -2.18 -0.70 1.05
H -1.77 1.01 0.82

19
CC[C@@H]1CO[C@H](Br)C1 conformer 2, 0.003 eV
C 1.38 1.59 -1.18
C 0.18 0.65 -1.19
C 0.32 -0.49 -0.20
C -0.81 -1.52 -0.34
O -1.21 -1.88 0.99
C -1.06 -0.75 1.76
Br -2.63 0.48 1.53
C 0.21 -0.06 1.28
H 1.26 2.40 -1.89
H 2.30 1.05 -1.44
H 1.53 2.03 -0.19
H 0.06 0.24 -2.20
H -0.73 1.20 -0.97
H 1.28 -0.98 -0.35
H -0.51 -2.44 -0.83
H -1.67 -1.09 -0.86
H -1.11 -1.01 2.81
H 0.16 1.02 1.41
H 1.04 -0.44 1.87

19
CC[C@@H]1CO[C@H](Br)C1 conformer 3, 0.224 eV
C -0.40 0.56 -1.82
C 0.51 1.24 -0.81
C 0.71 0.49 0.50
C 1.23 -0.93 0.30
O 0.08 -1.78 0.24
C -0.88 -1.25 1.11
Br -2.65 -1.61 0.37
C -0.59 0.24 1.29
H -0.49 1.16 -2.73
H -1.41 0.41 -1.42
H -0.02 -0.43 -2.10
H 1.49 1.41 -1.27
H 0.11 2.23 -0.58
H 1.42 1.05 1.11
H 1.78 -1.07 -0.63
H 1.87 -1.24 1.14
H -0.89 -1.80 2.05
H -1.41 0.85 0.92
H -0.46 0.46 2.35

### CC[C@@H]1CO[C@@H](C#N)C1

1: C1-C2-C3-C4 -178°; 0.000
2: C1-C2-C3-C4 -63°; 0.001
3: C1-C2-C3-C4 -66°; 0.005
4: C1-C2-C3-C4 69°; 0.061

### CC[C@@H]1CO[C@@H](C(C)(C)C)C1

conformer: shape | ΔE (eV)
1: C1-C2-C3-C4 -180°; O5-C6-C7-C8 64° | 0.000
2: C1-C2-C3-C4 -64°; O5-C6-C7-C8 -175° | 0.004
3: C1-C2-C3-C4 -73°; O5-C6-C7-C8 58° | 0.019
4: C1-C2-C3-C4 59°; O5-C6-C7-C8 58° | 0.060
5: C1-C2-C3-C4 56°; O5-C6-C7-C8 -176° | 0.075

### CC[C@@H]1CO[C@H](C(C)(C)C)C1

1: C1-C2-C3-C4 -180°; O5-C6-C7-C8 179° | 0.000
2: C1-C2-C3-C4 -63°; O5-C6-C7-C8 -60° | 0.003
3: C1-C2-C3-C4 63°; O5-C6-C7-C8 61° | 0.070

### CC[C@@H]1CO[C@@H](C(C)=O)C1

1: C1-C2-C3-C4 -179°; O5-C6-C7-C8 -18° | 0.000
2: C1-C2-C3-C4 -63°; O5-C6-C7-C8 -14° | 0.002
3: C1-C2-C3-C4 -180°; O5-C6-C7-C8 -27° | 0.003
4: C1-C2-C3-C4 -72°; O5-C6-C7-C8 -12° | 0.035
5: C1-C2-C3-C4 68°; O5-C6-C7-C8 -13° | 0.068